**Effects of one substituent, computed (gas phase, 298.15 K, ±2 kJ/mol)**

**Bond dissociation enthalpy**

substituent: molecule; product; bond dissociation enthalpy (kJ/mol)
- nitro: O=[N+]([O-])NC(=S)NC1CC1; O=[N+]([O-])[N]C(=S)NC1CC1 + [H]; 368
- trifluoromethyl: FC(F)(F)NC(=S)NC1CC1; FC(F)(F)[N]C(=S)NC1CC1 + [H]; 395
- 2-oxopropyl: CC(=O)CNC(=S)NC1CC1; CC(=O)C[N]C(=S)NC1CC1 + [H]; 425
- H: NC(=S)NC1CC1; [NH]C(=S)NC1CC1 + [H]; 409
- oxiranyl: S=C(NC1CC1)NC1CO1; S=C([N]C1CO1)NC1CC1 + [H]; 403
- 4-(trifluoromethyl)phenyl: FC(F)(F)c1ccc(NC(=S)NC2CC2)cc1; FC(F)(F)c1ccc([N]C(=S)NC2CC2)cc1 + [H]; 380

substituent: molecule; product; bond dissociation enthalpy (kJ/mol)
- chloromethyl: C=CCCC(=O)OC(C=C)CCl; C=CCCC(=O)O[C](C=C)CCl + [H]; 353
- carbamoyl: C=CCCC(=O)OC(C=C)C(N)=O; C=CCCC(=O)O[C](C=C)C(N)=O + [H]; 344
- cyanomethyl: C=CCCC(=O)OC(C=C)CC#N; C=CCCC(=O)O[C](C=C)CC#N + [H]; 361
- 4-aminophenyl: C=CCCC(=O)OC(C=C)c1ccc(N)cc1; C=CCCC(=O)O[C](C=C)c1ccc(N)cc1 + [H]; 334
- H: C=CCCC(=O)OCC=C; C=C[CH]OC(=O)CCC=C + [H]; 348
- 2-furyl: C=CCCC(=O)OC(C=C)c1ccco1; C=CCCC(=O)O[C](C=C)c1ccco1 + [H]; 321
- 2-oxopropyl: C=CCCC(=O)OC(C=C)CC(C)=O; C=CCCC(=O)O[C](C=C)CC(C)=O + [H]; 361
- ethyl: C=CCCC(=O)OC(C=C)CC; C=CCCC(=O)O[C](C=C)CC + [H]; 356

**Deprotonation enthalpy**

substituent: molecule; product; deprotonation enthalpy (kJ/mol)
- methoxycarbonyl: COC(=O)CN(C)C(=O)CC(N)=O; COC(=O)[CH-]N(C)C(=O)CC(N)=O; 1471
- carbamoyl: CN(CC(N)=O)C(=O)CC(N)=O; CN([CH-]C(N)=O)C(=O)CC(N)=O; 1487
- carboxy: CN(CC(=O)O)C(=O)CC(N)=O; CN([CH-]C(=O)O)C(=O)CC(N)=O; 1458
- acetyl: CC(=O)CN(C)C(=O)CC(N)=O; CC(=O)[CH-]N(C)C(=O)CC(N)=O; 1443
- cyano: CN(CC#N)C(=O)CC(N)=O; CN([CH-]C#N)C(=O)CC(N)=O; 1467
- methylsulfonyl: CN(CS(C)(=O)=O)C(=O)CC(N)=O; CN([CH-]S(C)(=O)=O)C(=O)CC(N)=O; 1469
- formyl: CN(CC=O)C(=O)CC(N)=O; CN([CH-]C=O)C(=O)CC(N)=O; 1425
- nitro: CN(C[N+](=O)[O-])C(=O)CC(N)=O; CN([CH-][N+](=O)[O-])C(=O)CC(N)=O; 1415